Enthalpies of homolysis, computed (gas phase, 298.15 K, from a machine-learned potential, ±0.02 eV)

FC1COC(c2ccccc2)C1

bond	radicals formed	enthalpy of homolysis (eV)
C-F	[F] + [CH]1COC(c2ccccc2)C1	4.903
C-C	FC1C[CH]OC1 + [c]1ccccc1	4.292
C-H	F[C]1COC(c2ccccc2)C1 + [H]	4.375
C-H	FC1[CH]OC(c2ccccc2)C1 + [H]	4.007
C-H	FC1CO[C](c2ccccc2)C1 + [H]	3.546
C-H	FC1COC(c2[c]cccc2)C1 + [H]	4.884
C-H	FC1COC(c2c[c]ccc2)C1 + [H]	4.879
C-H	FC1COC(c2cc[c]cc2)C1 + [H]	4.897
C-H	FC1[CH]C(c2ccccc2)OC1 + [H]	4.333

C#CCC(COC(F)(F)F)=NO

bond	radicals formed	enthalpy of homolysis (eV)
C-C	[C]#C + [CH2]C(COC(F)(F)F)=NO	4.792
C-C	C#C[CH2] + ON=[C]COC(F)(F)F	3.788
C-C	C#CC[C]=NO + [CH2]OC(F)(F)F	4.222
C-O	C#CCC([CH2])=NO + [O]C(F)(F)F	3.594
C-O	C#CCC(C[O])=NO + F[C](F)F	4.525
C-F	C#CCC(CO[C](F)F)=NO + [F]	5.554
N-O	C#CCC(=[N])COC(F)(F)F + [OH]	2.751
C-H	[C]#CCC(COC(F)(F)F)=NO + [H]	5.801
C-H	C#C[CH]C(COC(F)(F)F)=NO + [H]	3.490
C-H	C#CCC([CH]OC(F)(F)F)=NO + [H]	3.771
O-H	C#CCC(COC(F)(F)F)=N[O] + [H]	3.703

CN(C)C=CP

bond	radicals formed	enthalpy of homolysis (eV)
C-N	[CH3] + C[N]C=CP	2.858
C-N	C[N]C + [CH]=CP	4.108
C-P	[CH]=CN(C)C + [PH2]	3.618
C-H	[CH2]N(C)C=CP + [H]	3.937
C-H	CN(C)[C]=CP + [H]	4.536
C-H	CN(C)C=[C]P + [H]	4.527
P-H	CN(C)C=C[PH] + [H]	3.146

O=[N+]([O-])c1cccc2cc(Br)[nH]c12

bond	radicals formed	enthalpy of homolysis (eV)
C-Br	O=[N+]([O-])c1cccc2c[c][nH]c12 + [Br]	3.752
C-H	O=[N+]([O-])c1[c]ccc2cc(Br)[nH]c12 + [H]	5.026
C-H	O=[N+]([O-])c1c[c]cc2cc(Br)[nH]c12 + [H]	4.941
C-H	O=[N+]([O-])c1cc[c]c2cc(Br)[nH]c12 + [H]	4.934
C-H	O=[N+]([O-])c1cccc2[c]c(Br)[nH]c12 + [H]	5.272
N-H	O=[N+]([O-])c1cccc2c1[N]C(Br)=C2 + [H]	4.354
C-N	O=[N+][O-] + Brc1cc2ccc[c]c2[nH]1	3.360